Distorted molecules, calculated positions (Å) and forces (eV/Å, ±0.009). Atoms in the order of the SMILES, hydrogens last

**CS(=O)(=O)/C=C/C(=O)O**

Energy above the relaxed shape: 0.45 eV

atom x y z Fx Fy Fz
C1 1.73 -0.64 -1.78 0.00 -0.01 -0.01
S2 0.86 0.78 -1.21 0.04 0.01 -0.01
O3 1.81 1.82 -0.98 -0.02 0.00 0.00
O4 -0.27 0.99 -2.06 -0.01 0.00 0.00
C5 0.27 0.26 0.37 0.01 0.00 0.00
C6 -1.04 0.19 0.61 0.00 0.00 0.01
C7 -1.52 -0.18 1.96 0.12 0.06 -0.22
O8 -0.81 -0.49 2.88 -0.08 0.01 0.00
O9 -2.86 -0.13 2.03 2.31 2.15 -8.02
H10 2.52 -0.88 -1.08 0.00 0.00 0.00
H11 2.15 -0.36 -2.74 0.00 0.00 0.00
H12 1.03 -1.47 -1.90 0.00 0.00 0.00
H13 1.01 0.07 1.13 0.01 0.00 0.01
H14 -1.76 0.41 -0.17 0.01 0.00 0.02
H15 -3.07 -0.34 2.83 -2.38 -2.21 8.22

**CC#C/C=C\C=C/S**

Energy above the relaxed shape: 1.84 eV

atom x y z Fx Fy Fz
C1 1.63 2.91 1.39 0.22 1.28 2.87
C2 1.28 1.94 0.44 -0.51 -6.21 -5.01
C3 1.17 0.95 -0.39 1.09 6.95 5.81
C4 1.03 -0.02 -1.28 -4.60 -4.73 -0.46
C5 -0.02 -1.03 -1.19 2.20 7.24 5.46
C6 -0.99 -1.03 -0.11 2.73 2.59 1.52
C7 -1.90 -1.92 0.15 -2.03 -3.93 -1.94
S8 -2.19 -3.29 -1.13 -0.45 0.90 1.74
H9 2.18 3.71 0.90 0.14 0.17 0.05
H10 2.33 2.47 2.24 -1.63 0.87 -1.52
H11 0.67 3.37 1.79 1.44 -0.55 -0.01
H12 1.50 -0.02 -2.20 1.41 0.05 -1.49
H13 -0.08 -1.63 -1.91 -0.62 -4.76 -5.49
H14 -0.85 -0.30 0.73 0.06 -0.57 -1.23
H15 -2.51 -2.09 1.02 -0.01 0.54 0.17
H16 -3.27 -3.78 -0.45 0.55 0.15 -0.46

**N#Cc1ccc(/C=C/[C@@H](O)CCO)cc1**

Energy above the relaxed shape: 6.12 eV

atom x y z Fx Fy Fz
N1 -4.21 2.81 -4.71 -13.68 5.48 -13.23
C2 -3.49 2.54 -4.00 10.16 -3.89 9.43
C3 -2.59 2.05 -3.16 4.32 -1.20 6.72
C4 -1.91 2.92 -2.22 0.44 -0.39 0.04
C5 -1.06 2.50 -1.18 -1.43 -7.30 -3.30
C6 -0.69 1.00 -1.03 -4.86 4.56 -3.38
C7 0.22 0.57 -0.02 -0.20 2.45 -0.92
C8 0.89 -0.54 0.07 -8.53 -0.52 -7.69
C9 1.64 -0.87 1.05 5.35 -5.63 9.82
O10 2.06 0.10 1.90 -3.84 5.57 -7.77
C11 1.17 -2.10 2.03 0.39 3.49 -0.17
C12 2.18 -2.55 3.05 0.07 1.96 -2.51
O13 2.69 -1.52 3.85 1.36 -0.79 -0.84
C14 -1.55 0.25 -1.96 3.72 -0.63 3.70
C15 -2.46 0.66 -2.86 -0.88 1.85 -3.16
H16 -1.97 4.00 -2.24 -0.49 -0.10 -0.56
H17 -0.56 3.15 -0.66 2.39 3.58 2.94
H18 0.56 1.38 0.57 0.10 0.59 0.85
H19 0.45 -1.37 -0.60 1.40 0.96 1.02
H20 2.43 -1.35 0.59 3.12 -1.30 -1.02
H21 2.43 -0.09 2.64 3.81 -3.02 7.24
H22 0.80 -2.84 1.44 -0.67 -2.61 -1.63
H23 0.35 -1.76 2.58 -1.55 0.95 0.58
H24 1.75 -3.34 3.50 -1.27 -2.28 2.41
H25 2.93 -2.94 2.50 2.99 -1.19 -1.42
H26 1.96 -1.39 4.39 -1.90 1.22 2.39
H27 -1.28 -0.76 -1.79 -0.66 -1.56 -0.58
H28 -2.97 0.04 -3.61 0.34 -0.27 1.05